**Computed proton affinities of CC(C)C(O)COP(=O)(O)O (gas phase, 298.15 K, ±2 kJ/mol)**

| ion formed | atom | proton affinity (kJ/mol) |
| --- | --- | --- |
| CC(C)C(O)COP(O)(O)=[OH+] | O | 897 |
| CC(C)C(O)C[OH+]P(=O)(O)O | O | 780 |